## Bond lengths and angles (computed, gas phase, atoms numbered as in the SMILES, hydrogens last)

### CC(=O)[C@@H]1CS1

| bond | length (Å) |
| --- | --- |
| C1-C2 | 1.506 |
| C2=O3 | 1.212 |
| C2-C4 | 1.499 |
| C4-C5 | 1.485 |
| C5-S6 | 1.803 |
| S6-C4 | 1.820 |

| angle | value (degrees) |
| --- | --- |
| C1-C2-O3 | 122.2 |
| C1-C2-C4 | 119.0 |
| O3-C2-C4 | 118.8 |
| C2-C4-C5 | 121.2 |
| C2-C4-S6 | 117.1 |
| C5-C4-S6 | 65.2 |
| C4-C5-S6 | 66.4 |
| C5-S6-C4 | 48.4 |

### NS(=O)(=O)c1[nH]cnc1CCCC1CCCCC1

| bond | length (Å) |
| --- | --- |
| N1-S2 | 1.633 |
| S2=O3 | 1.422 |
| S2=O4 | 1.427 |
| S2-C5 | 1.736 |
| C5:N6 | 1.377 |
| N6:C7 | 1.350 |
| C7:N8 | 1.316 |
| N8:C9 | 1.374 |
| C9-C10 | 1.492 |
| C10-C11 | 1.531 |
| C11-C12 | 1.527 |
| C12-C13 | 1.526 |
| C13-C14 | 1.527 |
| C14-C15 | 1.525 |
| C15-C16 | 1.525 |
| C16-C17 | 1.525 |
| C17-C18 | 1.526 |
| C9:C5 | 1.376 |
| C18-C13 | 1.527 |

| angle | value (degrees) |
| --- | --- |
| N1-S2-O3 | 105.4 |
| N1-S2-O4 | 106.1 |
| N1-S2-C5 | 108.2 |
| O3-S2-O4 | 122.9 |
| O3-S2-C5 | 108.7 |
| O4-S2-C5 | 104.9 |
| S2-C5-N6 | 119.6 |
| S2-C5-C9 | 134.0 |
| N6-C5-C9 | 106.3 |
| C5-N6-C7 | 106.5 |
| N6-C7-N8 | 112.1 |
| C7-N8-C9 | 106.0 |
| N8-C9-C10 | 121.7 |
| N8-C9-C5 | 109.0 |

### O=Cc1ccc(NCc2cccc(CO)c2)nc1

| bond | length (Å) |
| --- | --- |
| O1=C2 | 1.213 |
| C2-C3 | 1.464 |
| C3:C4 | 1.400 |
| C4:C5 | 1.374 |
| C5:C6 | 1.413 |
| C6-N7 | 1.358 |
| N7-C8 | 1.440 |
| C8-C9 | 1.516 |
| C9:C10 | 1.391 |
| C10:C11 | 1.392 |
| C11:C12 | 1.388 |
| C12:C13 | 1.395 |
| C13-C14 | 1.507 |
| C14-O15 | 1.419 |
| C13:C16 | 1.392 |
| C6:N17 | 1.341 |
| N17:C18 | 1.330 |
| C18:C3 | 1.390 |
| C16:C9 | 1.393 |

| angle | value (degrees) |
| --- | --- |
| O1-C2-C3 | 124.5 |
| C2-C3-C4 | 122.0 |
| C2-C3-C18 | 120.3 |
| C4-C3-C18 | 117.7 |
| C3-C4-C5 | 119.4 |
| C4-C5-C6 | 118.2 |
| C5-C6-N7 | 121.8 |
| C5-C6-N17 | 123.0 |
| N7-C6-N17 | 115.2 |
| C6-N7-C8 | 124.5 |
| N7-C8-C9 | 114.5 |
| C8-C9-C10 | 119.6 |
| C8-C9-C16 | 121.3 |
| C10-C9-C16 | 119.1 |

### O=CCC(=O)B(O)O

| bond | length (Å) |
| --- | --- |
| O1=C2 | 1.207 |
| C2-C3 | 1.507 |
| C3-C4 | 1.511 |
| C4=O5 | 1.221 |
| C4-B6 | 1.604 |
| B6-O7 | 1.349 |
| B6-O8 | 1.353 |

| angle | value (degrees) |
| --- | --- |
| O1-C2-C3 | 123.3 |
| C2-C3-C4 | 110.5 |
| C3-C4-O5 | 121.1 |
| C3-C4-B6 | 120.5 |
| O5-C4-B6 | 118.5 |
| C4-B6-O7 | 118.4 |
| C4-B6-O8 | 118.9 |
| O7-B6-O8 | 122.7 |

### C[S@@](=O)CC(=O)[C@H](O)C(F)(F)F

| bond | length (Å) |
| --- | --- |
| C1-S2 | 1.788 |
| S2=O3 | 1.495 |
| S2-C4 | 1.823 |
| C4-C5 | 1.512 |
| C5=O6 | 1.207 |
| C5-C7 | 1.534 |
| C7-O8 | 1.391 |
| C7-C9 | 1.523 |
| C9-F10 | 1.333 |
| C9-F11 | 1.340 |
| C9-F12 | 1.326 |

| angle | value (degrees) |
| --- | --- |
| C1-S2-O3 | 105.9 |
| C1-S2-C4 | 98.3 |
| O3-S2-C4 | 106.3 |
| S2-C4-C5 | 110.2 |
| C4-C5-O6 | 121.7 |
| C4-C5-C7 | 117.0 |
| O6-C5-C7 | 121.2 |
| C5-C7-O8 | 113.2 |
| C5-C7-C9 | 109.0 |
| O8-C7-C9 | 106.8 |
| C7-C9-F10 | 110.7 |
| C7-C9-F11 | 111.1 |
| C7-C9-F12 | 111.4 |
| F10-C9-F11 | 107.5 |